Distorted molecules: calculated positions (Å), displacements from the relaxed shape (Å), forces (eV/Å, ±0.009) and work on the way back, half of force times distance (eV); atoms in the order of the SMILES, hydrogens last

C[C@H](CCC(=O)O)OC(=O)CP(C)C

atom,x (Å),y (Å),z (Å),dx (Å),dy (Å),dz (Å),Fx (eV/Å),Fy (eV/Å),Fz (eV/Å),work (eV)
C1,-2.709,-1.235,0.875,-0.028,-0.014,0.012,-0.147,0.424,-0.676,0.005
C2,-1.810,-0.065,1.215,-0.020,-0.016,0.001,-0.326,0.730,0.733,0.002
C3,-2.401,1.293,0.769,-0.036,0.007,-0.008,1.331,-0.245,0.638,0.027
C4,-1.465,2.501,1.049,-0.009,0.025,-0.037,0.419,-1.091,2.763,0.067
C5,-0.160,2.426,0.330,-0.009,0.004,-0.006,2.098,-0.409,0.187,0.011
O6,0.965,2.373,0.835,0.021,-0.045,-0.008,-1.878,0.221,-0.491,0.023
O7,-0.327,2.369,-0.998,0.018,-0.007,-0.007,-3.134,1.161,1.373,0.037
O8,-0.552,-0.167,0.561,-0.024,0.003,0.042,-0.006,0.451,-1.323,0.027
C9,0.417,-0.870,1.108,-0.021,0.019,-0.011,0.633,-1.098,1.606,0.026
O10,0.255,-1.579,2.093,-0.003,-0.011,-0.003,0.247,0.689,-1.080,0.003
C11,1.768,-0.651,0.435,-0.001,0.049,-0.006,-0.670,-1.889,0.600,0.048
P12,1.716,-0.284,-1.312,0.006,0.001,0.046,-0.125,-0.115,-1.961,0.046
C13,3.454,-0.646,-1.744,-0.024,-0.063,-0.002,0.326,4.439,-0.469,0.143
C14,1.006,-1.848,-2.012,0.024,-0.011,-0.003,-1.610,0.648,-0.823,0.022
H15,-3.671,-1.124,1.387,-0.025,-0.006,0.030,0.106,0.040,-0.267,0.005
H16,-2.847,-1.256,-0.231,-0.002,0.000,-0.017,-0.108,-0.054,0.804,0.007
H17,-2.275,-2.166,1.195,-0.052,-0.014,0.009,0.253,-0.288,0.087,0.004
H18,-1.564,-0.023,2.282,0.009,0.023,-0.001,-0.351,-0.143,-0.025,0.003
H19,-3.329,1.439,1.300,-0.011,0.016,0.009,-0.338,0.076,0.009,-0.003
H20,-2.559,1.250,-0.285,0.012,-0.001,0.008,-0.410,-0.044,-0.764,0.005
H21,-1.223,2.561,2.191,-0.001,0.028,0.044,-0.430,-0.042,-2.056,0.046
H22,-1.965,3.395,0.767,0.000,-0.001,-0.029,-0.433,0.812,-0.263,-0.003
H23,0.455,2.086,-1.372,-0.034,0.014,0.015,2.963,-1.048,-1.352,0.068
H24,2.360,-1.565,0.603,-0.010,0.024,-0.029,-0.184,0.302,0.170,-0.002
H25,2.232,0.160,0.937,-0.011,0.012,-0.006,0.471,0.876,0.517,-0.001
H26,3.638,-0.510,-2.816,0.010,-0.007,0.001,-0.300,-0.307,0.170,0.000
H27,4.091,0.179,-1.284,0.003,0.000,-0.024,-0.686,-0.974,-0.358,-0.003
H28,3.809,-1.533,-1.404,0.001,0.036,0.007,0.919,-2.820,0.921,0.047
H29,-0.081,-1.881,-1.729,-0.016,0.014,-0.012,0.953,-0.168,-0.164,0.008
H30,1.504,-2.743,-1.686,-0.004,-0.026,-0.049,0.245,-0.391,0.341,0.004
H31,1.013,-1.849,-3.140,-0.018,-0.020,-0.042,0.169,0.260,1.154,0.028

Sum of the work: 0.699 eV. Energy above the relaxed shape: 0.691 eV

NC(O)(O)C[C@H]1CO1

atom,x (Å),y (Å),z (Å),dx (Å),dy (Å),dz (Å),Fx (eV/Å),Fy (eV/Å),Fz (eV/Å),work (eV)
N1,-0.802,1.682,-0.185,0.000,0.000,0.000,0.104,-0.004,-0.031,0.000
C2,-1.052,0.435,0.504,0.000,0.000,0.000,-0.327,0.525,0.172,0.000
O3,-0.647,0.600,1.836,0.000,0.000,0.000,0.071,-0.064,-0.018,0.000
O4,-2.417,0.150,0.389,0.000,0.000,0.000,-2.802,4.333,0.973,0.000
C5,-0.323,-0.793,-0.024,0.000,0.000,0.000,-0.114,-0.134,-0.032,0.000
C6,1.166,-0.651,0.057,0.000,0.000,0.000,0.017,0.031,0.024,0.000
C7,2.042,-1.211,-0.968,0.000,0.000,0.000,-0.052,-0.013,-0.024,0.000
O8,1.771,0.193,-0.938,0.000,0.000,0.000,0.004,0.008,0.005,0.000
H9,-1.126,1.605,-1.141,0.000,0.000,0.000,-0.018,-0.003,0.031,0.000
H10,0.195,1.856,-0.229,0.000,0.000,0.000,0.020,0.015,-0.011,0.000
H11,-0.877,1.501,2.082,0.000,0.000,0.000,-0.019,0.020,-0.012,0.000
H12,-3.032,1.213,0.626,-0.144,0.245,0.054,3.057,-4.730,-1.067,0.828
H13,-0.628,-0.959,-1.057,0.000,0.000,0.000,0.012,-0.004,-0.004,0.000
H14,-0.643,-1.651,0.570,0.000,0.000,0.000,0.020,0.019,-0.016,0.000
H15,1.573,-0.503,1.050,0.000,0.000,0.000,-0.011,-0.003,-0.009,0.000
H16,1.600,-1.739,-1.804,0.000,0.000,0.000,0.010,0.009,0.009,0.000
H17,3.057,-1.483,-0.715,0.000,0.000,0.000,0.025,-0.006,0.008,0.000

Sum of the work: 0.828 eV. Energy above the relaxed shape: 1.145 eV